**Reaction thermochemistry (calculated, gas phase, 298.15 K, ±0.7 kcal/mol)**

reaction: reaction enthalpy (kcal/mol) | ΔG (kcal/mol) | log10 K
Cc1cncc(Cl)c1 + formamide (NC=O) = NC(=O)c1cncc(Cl)c1 + methane (C): -6.8 | -3.7 | 2.7
ammonia (N) + Nc1cncc(C(=O)O)c1 = NC(=O)c1cncc(N)c1 + water (O): -0.6 | -0.7 | 0.5
NC(=O)c1cc(S)cnc1Cl + hydrogen chloride (Cl) = NC(=O)c1cncc(S)c1 + chlorine (ClCl): 28.4 | 27.7 | -20.3
NCc1cncc(-c2ccccc2[N+](=O)[O-])c1 + water (O) = NCc1cncc(-c2ccccc2)c1 + nitric acid (O[N+](=O)[O-]): 26.2 | 24.6 | -18.0
NCc1cc(C(=O)O)cnc1Cl + hydrogen chloride (Cl) = NCc1cncc(C(=O)O)c1 + chlorine (ClCl): 31.3 | 30.5 | -22.4
NCc1cncc(C=O)c1[N+](=O)[O-] + water (O) = NCc1cncc(C=O)c1 + nitric acid (O[N+](=O)[O-]): 22.6 | 20.8 | -15.2
NCc1cnc([N+](=O)[O-])c(CN)c1 + water (O) = NCc1cncc(CN)c1 + nitric acid (O[N+](=O)[O-]): 29.0 | 27.0 | -19.8
Nc1cncc(C(N)Cl)c1 + hydrogen chloride (Cl) = NCc1cncc(N)c1 + chlorine (ClCl): 33.7 | 32.6 | -23.9
NCc1cnc([N+](=O)[O-])c(O)c1 + water (O) = NCc1cncc(O)c1 + nitric acid (O[N+](=O)[O-]): 33.4 | 31.6 | -23.1
Nc1cc(-c2ccccc2)cnc1[N+](=O)[O-] + water (O) = Nc1cncc(-c2ccccc2)c1 + nitric acid (O[N+](=O)[O-]): 31.2 | 29.5 | -21.6
Nc1cc(Br)cnc1Cl + hydrogen chloride (Cl) = Nc1cncc(Br)c1 + chlorine (ClCl): 31.9 | 31.2 | -22.9
COC(=O)c1cncc(N)c1 + water (O) = Nc1cncc(C(=O)O)c1 + methanol (CO): 5.0 | 3.8 | -2.8